Computed reaction thermochemistry (gas phase, 298.15 K, machine-learned potential, ±0.6 kcal/mol)

reaction	reaction enthalpy (kcal/mol)	Gibbs energy of reaction (kcal/mol)
CSn1ccc(=O)cc1 + ClCl (chlorine) ⇌ O=c1ccn(SCCl)cc1 + Cl (hydrogen chloride)	-25.8	-24.9